**Computed bonds broken and formed (isolated molecules, 298.15 K, bond dissociation enthalpies in kcal/mol, machine-learned potential, ±0.5 kcal/mol)**

O=[N+]([O-])C1COC(CO)C1 + hydrogen bromide (Br) -> O=[N+]([O-])C1COC(Br)C1 + methanol (CO): ΔH 8.1 kcal/mol
  broken: C-C in O=[N+]([O-])C1COC(CO)C1 85.4, Br-H in hydrogen bromide (Br) 87.2
  formed: C-Br in O=[N+]([O-])C1COC(Br)C1 68.5, C-H in methanol (CO) 96.0